Bond dissociation enthalpies (calculated, isolated molecules, 298.15 K, some bonds left out, ±0.4 kcal/mol):

ClC1NC2CCCC12:

| bond | radicals formed | bond dissociation enthalpy (kcal/mol) |
| --- | --- | --- |
| C-Cl | chlorine atom ([Cl]) + [CH]1NC2CCCC12 | 83.7 |
| C-H | Cl[C]1NC2CCCC12 + hydrogen atom ([H]) | 93.0 |
| N-H | ClC1[N]C2CCCC12 + hydrogen atom ([H]) | 97.5 |
| C-H | ClC1NC2CC[CH]C12 + hydrogen atom ([H]) | 98.6 |
| C-H | ClC1NC2[CH]CCC12 + hydrogen atom ([H]) | 99.8 |
| C-H | ClC1NC2C[CH]CC12 + hydrogen atom ([H]) | 100.1 |
| C-H | ClC1N[C]2CCCC21 + hydrogen atom ([H]) | 100.4 |
| C-H | ClC1NC2CCC[C]12 + hydrogen atom ([H]) | 104.5 |

ClC1NCCCS1:

| bond | radicals formed | bond dissociation enthalpy (kcal/mol) |
| --- | --- | --- |
| C-Cl | chlorine atom ([Cl]) + [CH]1NCCCS1 | 76.5 |
| C-H | Cl[C]1NCCCS1 + hydrogen atom ([H]) | 91.6 |
| C-H | ClC1NCC[CH]S1 + hydrogen atom ([H]) | 94.4 |
| N-H | ClC1[N]CCCS1 + hydrogen atom ([H]) | 96.4 |
| C-H | ClC1NC[CH]CS1 + hydrogen atom ([H]) | 99.9 |